Computed heats of reaction (gas phase, 298.15 K, ±3 kJ/mol)

| reaction | type | heat of reaction (kJ/mol) |
| --- | --- | --- |
| COc1cnc(C(N)=O)cn1 + chlorine (ClCl) ⇌ COc1cnc(C(N)=O)c(Cl)n1 + hydrogen chloride (Cl) | chlorination of the aromatic ring | -103 |
| COc1cnc(Cc2ccccc2)cn1 + nitric acid (O[N+](=O)[O-]) ⇌ COc1cnc(Cc2ccccc2[N+](=O)[O-])cn1 + water (O) | nitration of the aromatic ring with nitric acid | -121 |
| COc1cnc(Cl)cn1 + chlorine (ClCl) ⇌ COc1cnc(Cl)c(Cl)n1 + hydrogen chloride (Cl) | chlorination of the aromatic ring | -118 |
| COc1cnc(N)cn1 + chlorine (ClCl) ⇌ COc1cnc(N)c(Cl)n1 + hydrogen chloride (Cl) | chlorination of the aromatic ring | -133 |
| COc1cnc(O)cn1 + nitric acid (O[N+](=O)[O-]) ⇌ COc1cnc(O)c([N+](=O)[O-])n1 + water (O) | nitration of the aromatic ring with nitric acid | -117 |
| COc1cnc(OC)cn1 + nitric acid (O[N+](=O)[O-]) ⇌ COc1cnc(OC)c([N+](=O)[O-])n1 + water (O) | nitration of the aromatic ring with nitric acid | -99 |
| COc1cnc(S(C)(=O)=O)cn1 + nitric acid (O[N+](=O)[O-]) ⇌ COc1ncc(S(C)(=O)=O)nc1[N+](=O)[O-] + water (O) | nitration of the aromatic ring with nitric acid | -89 |